Conformers, computed (isolated molecules, atoms numbered as in the SMILES, hydrogens last, from a machine-learned potential, ±0.4 kJ/mol)

COC(=O)CCCC(F)F

| conformer | shape | ΔE (kJ/mol) |
| --- | --- | --- |
| 1 | C1-O2-C3-O4 1°; O2-C3-C5-C6 -172°; C3-C5-C6-C7 70°; C5-C6-C7-C8 -177°; C6-C7-C8-F9 -62° | 0.00 |
| 2 | C1-O2-C3-O4 -2°; O2-C3-C5-C6 -165°; C3-C5-C6-C7 81°; C5-C6-C7-C8 -60°; C6-C7-C8-F9 -170° | 1.26 |
| 3 | C1-O2-C3-O4 0°; O2-C3-C5-C6 170°; C3-C5-C6-C7 -61°; C5-C6-C7-C8 -60°; C6-C7-C8-F9 -47° | 2.85 |
| 4 | C1-O2-C3-O4 0°; O2-C3-C5-C6 173°; C3-C5-C6-C7 179°; C5-C6-C7-C8 179°; C6-C7-C8-F9 -65° | 3.30 |
| 5 | C1-O2-C3-O4 1°; O2-C3-C5-C6 -170°; C3-C5-C6-C7 69°; C5-C6-C7-C8 176°; C6-C7-C8-F9 -178° | 3.33 |

COC(=O)CCCC1CC1

| conformer | shape | ΔE (kJ/mol) |
| --- | --- | --- |
| 1 | C1-O2-C3-O4 1°; O2-C3-C5-C6 -165°; C3-C5-C6-C7 69°; C5-C6-C7-C8 -178°; C6-C7-C8-C9 152° | 0.00 |
| 2 | C1-O2-C3-O4 -2°; O2-C3-C5-C6 159°; C3-C5-C6-C7 -65°; C5-C6-C7-C8 -59°; C6-C7-C8-C9 161° | 0.44 |
| 3 | C1-O2-C3-O4 0°; O2-C3-C5-C6 150°; C3-C5-C6-C7 -80°; C5-C6-C7-C8 62°; C6-C7-C8-C9 -162° | 0.45 |
| 4 | C1-O2-C3-O4 -1°; O2-C3-C5-C6 166°; C3-C5-C6-C7 -70°; C5-C6-C7-C8 -180°; C6-C7-C8-C9 153° | 0.91 |
| 5 | C1-O2-C3-O4 0°; O2-C3-C5-C6 180°; C3-C5-C6-C7 180°; C5-C6-C7-C8 -180°; C6-C7-C8-C9 -84° | 2.06 |

COC(=O)CCCC=[N+]=[N-]

| conformer | shape | ΔE (kJ/mol) |
| --- | --- | --- |
| 1 | C1-O2-C3-O4 0°; O2-C3-C5-C6 -171°; C3-C5-C6-C7 67°; C5-C6-C7-C8 61°; C6-C7-C8-N9 -102° | 0.00 |
| 2 | C1-O2-C3-O4 -1°; O2-C3-C5-C6 172°; C3-C5-C6-C7 -67°; C5-C6-C7-C8 -60°; C6-C7-C8-N9 -37° | 1.55 |
| 3 | C1-O2-C3-O4 1°; O2-C3-C5-C6 -167°; C3-C5-C6-C7 69°; C5-C6-C7-C8 -178°; C6-C7-C8-N9 -99° | 2.29 |
| 4 | C1-O2-C3-O4 0°; O2-C3-C5-C6 175°; C3-C5-C6-C7 178°; C5-C6-C7-C8 -65°; C6-C7-C8-N9 104° | 2.82 |
| 5 | C1-O2-C3-O4 1°; O2-C3-C5-C6 -167°; C3-C5-C6-C7 68°; C5-C6-C7-C8 177°; C6-C7-C8-N9 104° | 3.08 |

COC(=O)CCCCN

| conformer | shape | ΔE (kJ/mol) |
| --- | --- | --- |
| 1 | C1-O2-C3-O4 -1°; O2-C3-C5-C6 168°; C3-C5-C6-C7 -70°; C5-C6-C7-C8 180°; C6-C7-C8-N9 63° | 0.00 |
| 2 | C1-O2-C3-O4 1°; O2-C3-C5-C6 -167°; C3-C5-C6-C7 70°; C5-C6-C7-C8 -179°; C6-C7-C8-N9 65° | 0.45 |
| 3 | C1-O2-C3-O4 -1°; O2-C3-C5-C6 143°; C3-C5-C6-C7 -61°; C5-C6-C7-C8 -55°; C6-C7-C8-N9 -55° | 0.84 |
| 4 | C1-O2-C3-O4 0°; O2-C3-C5-C6 -178°; C3-C5-C6-C7 -179°; C5-C6-C7-C8 178°; C6-C7-C8-N9 64° | 1.10 |
| 5 | C1-O2-C3-O4 0°; O2-C3-C5-C6 -178°; C3-C5-C6-C7 -180°; C5-C6-C7-C8 -180°; C6-C7-C8-N9 179° | 1.28 |

COC(=O)CCCCO

| conformer | shape | ΔE (kJ/mol) |
| --- | --- | --- |
| 1 | C1-O2-C3-O4 0°; O2-C3-C5-C6 -38°; C3-C5-C6-C7 -72°; C5-C6-C7-C8 66°; C6-C7-C8-O9 60° | 0.00 |
| 2 | C1-O2-C3-O4 -1°; O2-C3-C5-C6 168°; C3-C5-C6-C7 -68°; C5-C6-C7-C8 174°; C6-C7-C8-O9 -60° | 0.72 |
| 3 | C1-O2-C3-O4 -1°; O2-C3-C5-C6 161°; C3-C5-C6-C7 -71°; C5-C6-C7-C8 179°; C6-C7-C8-O9 177° | 2.64 |
| 4 | C1-O2-C3-O4 1°; O2-C3-C5-C6 -166°; C3-C5-C6-C7 64°; C5-C6-C7-C8 57°; C6-C7-C8-O9 55° | 2.74 |
| 5 | C1-O2-C3-O4 1°; O2-C3-C5-C6 163°; C3-C5-C6-C7 -62°; C5-C6-C7-C8 -61°; C6-C7-C8-O9 74° | 4.25 |

COC(=O)CCCN(C)C

| conformer | shape | ΔE (kJ/mol) |
| --- | --- | --- |
| 1 | C1-O2-C3-O4 -4°; O2-C3-C5-C6 -136°; C3-C5-C6-C7 75°; C5-C6-C7-N8 -58°; C6-C7-N8-C9 162° | 0.00 |
| 2 | C1-O2-C3-O4 0°; O2-C3-C5-C6 -161°; C3-C5-C6-C7 64°; C5-C6-C7-N8 53°; C6-C7-N8-C9 -169° | 2.82 |
| 3 | C1-O2-C3-O4 6°; O2-C3-C5-C6 52°; C3-C5-C6-C7 65°; C5-C6-C7-N8 -64°; C6-C7-N8-C9 -77° | 3.79 |
| 4 | C1-O2-C3-O4 1°; O2-C3-C5-C6 84°; C3-C5-C6-C7 178°; C5-C6-C7-N8 55°; C6-C7-N8-C9 -172° | 7.03 |
| 5 | C1-O2-C3-O4 1°; O2-C3-C5-C6 -161°; C3-C5-C6-C7 72°; C5-C6-C7-N8 177°; C6-C7-N8-C9 -168° | 7.10 |